Torsional energies of c1ccc(-c2cccs2)cc1, computed (isolated molecules, the rest relaxed at each angle, atoms numbered as in the SMILES, hydrogens last, machine-learned potential, ±0.1 kcal/mol)

{"c3_c4_c5_c6_angle_degrees": -120, "energy_kcal_per_mol": 1.1}
{"c3_c4_c5_c6_angle_degrees": -60, "energy_kcal_per_mol": 1.1}
{"c3_c4_c5_c6_angle_degrees": 0, "energy_kcal_per_mol": 0.3}
{"c3_c4_c5_c6_angle_degrees": 60, "energy_kcal_per_mol": 1.1}
{"c3_c4_c5_c6_angle_degrees": 120, "energy_kcal_per_mol": 1.1}
{"c3_c4_c5_c6_angle_degrees": 180, "energy_kcal_per_mol": 0.3}